# Computed isomers (gas phase, 298.15 K)

## C9H17F3N2O3S2 (±0.013 eV)

| isomer | ΔH relative to the lowest isomer listed (eV) |
| --- | --- |
| C[C@@H]1[C@@H](N)[C@@H](OC(F)(F)F)SCCC[C@@H]1S(N)(=O)=O | 0.000 |
| C[C@@H]1[C@@H](N)[C@H](OC(F)(F)F)SCCC[C@@H]1S(N)(=O)=O | 0.021 |
| C[C@@H]1[C@@H](N)[C@@H](OC(F)(F)F)SCCC[C@H]1S(N)(=O)=O | 0.070 |
| C[C@@H]1[C@@H](N)[C@H](OC(F)(F)F)SCCC[C@H]1S(N)(=O)=O | 0.082 |

## C6H13O4PS (±0.01 eV)

| isomer | ΔH relative to the lowest isomer listed (eV) |
| --- | --- |
| CS[C@@H]1CCC[C@@H]1OP(=O)(O)O | 0.000 |
| CS[C@@H]1CCC[C@H]1OP(=O)(O)O | 0.040 |

## C16H20O (±0.012 eV)

| isomer | ΔH relative to the lowest isomer listed (eV) |
| --- | --- |
| C=C[C@@H](OC/C=C/Cc1ccccc1)C(=C)C | 0.000 |
| C=C[C@@H](OC/C=C\Cc1ccccc1)C(=C)C | 0.046 |

## C5H9BrO (±0.007 eV)

| isomer | ΔH relative to the lowest isomer listed (eV) |
| --- | --- |
| C[C@@H]1CO[C@@H](Br)C1 | 0.000 |
| C[C@@H]1CO[C@H](Br)C1 | 0.022 |

## C9H11BO4 (±0.03 eV)

| isomer | ΔH relative to the lowest isomer listed (eV) |
| --- | --- |
| O=C(O)C[C@@H](B(O)O)c1ccccc1 | 0.000 |
| O=C(CB(O)O)OCc1ccccc1 | 0.220 |
| COC(=O)c1cccc(CB(O)O)c1 | 0.301 |
| CC(=O)O[C@@H](B(O)O)c1ccccc1 | 0.397 |
| O=C(CB(O)O)[C@@H](O)c1ccccc1 | 0.713 |
| O=C1[C@@H](B(O)O)CC[C@@H]1c1ccco1 | 1.138 |
| OB(O)/C=C\[C@@H](O)Oc1ccccc1 | 1.475 |
| C=C[C@@]1(B(O)O)CCOc2ccoc21 | 2.328 |

## C11H10BF3O2 (±0.03 eV)

| isomer | ΔH relative to the lowest isomer listed (eV) |
| --- | --- |
| OB(O)/C=C/C=C/c1ccc(C(F)(F)F)cc1 | 0.000 |
| C=C(/C=C/c1ccc(C(F)(F)F)cc1)B(O)O | 0.128 |
| OB(O)CC=C=Cc1ccc(C(F)(F)F)cc1 | 0.688 |

## C6H11NO2 (±0.008 eV)

| isomer | ΔH relative to the lowest isomer listed (eV) |
| --- | --- |
| CO[C@H]1C[C@@H](C(N)=O)C1 | 0.000 |
| CO[C@H]1C[C@H](C(N)=O)C1 | 0.002 |

## C10H21NSi (±0.02 eV)

| isomer | ΔH relative to the lowest isomer listed (eV) |
| --- | --- |
| C[Si](C)(C)[C@@]12CC[C@@H]1CCCN2 | 0.000 |
| C=C[C@@H](CC)N/C=C/[Si](C)(C)C | 0.135 |